## Computed isomers (gas phase, 298.15 K, ±0.2 kcal/mol)

### C10H9F3O

isomer,ΔH relative to the lowest isomer listed (kcal/mol)
OC/C=C\c1ccc(C(F)(F)F)cc1,2.3
OC/C=C/c1ccc(C(F)(F)F)cc1,0.0

### C12H20O2

isomer,ΔH relative to the lowest isomer listed (kcal/mol)
COC(=O)[C@H]1CCC[C@@H]2CCC[C@@H]2C1,1.6
COC(=O)[C@H]1CCC[C@@H]2CCC[C@H]2C1,0.8
COC(=O)[C@H]1CCC[C@H]2CCC[C@@H]2C1,0.6
COC(=O)[C@H]1CCC[C@H]2CCC[C@H]2C1,0.0